Bonds broken and formed (calculated, isolated molecules, 298.15 K, bond dissociation enthalpies in kJ/mol, ±3 kJ/mol)

O=C(CB(O)O)CC(O)c1ccc([N+](=O)[O-])cc1 + CCl (chloromethane) → C (methane) + O=C(CB(O)O)CC(O)c1ccc([N+](=O)[O-])cc1Cl
Broken: H-C in O=C(CB(O)O)CC(O)c1ccc([N+](=O)[O-])cc1 486.3, C-Cl in CCl (chloromethane) 349.7
Formed: H-C in C (methane) 438.0, C-Cl in O=C(CB(O)O)CC(O)c1ccc([N+](=O)[O-])cc1Cl 410.5
ΔH = 836.0 - 848.5 = -12.5 kJ/mol